# Geometry, computed (isolated molecules, Å, at the energy minimum)

## CS[C@H]1CC[C@@H](F)CC1, C7H13FS

Rotational constants (GHz): 2.892, 0.776, 0.704

22
CS[C@H]1CC[C@@H](F)CC1 C7H13FS
H -2.7478 -3.3327 -0.2942
H -2.8671 -1.6312 -0.7560
C -0.6465 0.3834 -0.7407
C 1.3780 -0.6520 0.3041
H 2.9209 0.7780 0.8186
C 1.2952 1.8356 -0.0756
H -1.7333 0.3514 -0.8208
C -0.1426 -0.7115 0.1933
H 1.4750 0.8873 1.8143
H -0.2413 0.2013 -1.7374
H -2.5999 -2.0810 0.9477
S -0.5946 -2.3773 -0.3543
C 1.8328 0.7192 0.7950
C -0.2075 1.7607 -0.2483
H -0.5767 -0.5714 1.1896
H 1.7326 -1.4303 0.9798
H -0.6688 1.9790 0.7188
H 1.8123 -0.8494 -0.6786
F 1.8858 1.7271 -1.3410
H -0.5258 2.5379 -0.9429
H 1.5937 2.8086 0.3159
C -2.3744 -2.3326 -0.0872

## CS[C@H]1CC[C@H](F)CC1, C7H13FS

Rotational constants (GHz): 3.443, 0.685, 0.607

22
CS[C@H]1CC[C@H](F)CC1 C7H13FS
H 0.7981 0.1612 1.9669
H -1.7917 0.4567 1.9694
H -1.7518 0.7792 -1.0504
H 2.1228 -1.1173 -2.5210
S 2.1309 -1.2723 -0.1186
F -2.6972 1.9786 1.0365
C -1.6624 1.0447 1.0563
H 1.7723 1.3067 1.0605
H -2.7361 -0.3669 -0.1446
H -0.7020 -1.4855 -1.0643
H 0.8282 0.4784 -1.0597
C -0.6217 -0.8502 -0.1824
H 2.9202 -2.5761 -1.9152
H 1.1546 -2.5071 -1.9650
C -1.7768 0.1502 -0.1570
C 0.8193 0.7786 1.0636
C 2.0573 -1.9255 -1.7947
C -0.3387 1.7740 1.0904
H -0.6749 -1.5076 0.6898
C 0.7241 -0.1324 -0.1569
H -0.2865 2.4029 1.9787
H -0.2877 2.4295 0.2176

## CS[C@H]1CC[C@H](OC(F)(F)F)CC1, C8H13F3OS

Rotational constants (GHz): 2.122, 0.267, 0.254

26
CS[C@H]1CC[C@H](OC(F)(F)F)CC1 C8H13F3OS
H 0.6102 0.9603 1.6576
H -0.6509 1.8604 3.6963
H -1.7292 1.2712 0.8779
H 2.0170 -1.4634 -0.8641
C 1.4300 -0.6455 -0.4484
C -0.0205 0.0842 1.4746
H -0.2979 -1.1329 -1.6344
H 1.6505 -1.2732 1.6051
F 1.4736 -0.0884 -4.7111
H 2.0948 0.2144 -0.3372
H -2.2497 1.3598 3.0877
C 0.8384 -0.6243 -3.6836
C 0.8475 -1.0355 0.9078
H -1.7187 0.8685 4.6994
S -0.6566 -0.4683 3.0771
O 0.9168 0.2110 -2.6500
H 0.0852 1.7453 -0.7584
H -1.3279 1.0880 -1.5759
F 1.3876 -1.8222 -3.4300
C -1.3895 1.0610 3.6813
C -0.5366 0.8531 -0.8644
H -1.7856 -0.4082 0.3716
C 0.3251 -0.2637 -1.4130
H 0.2366 -1.9374 0.8038
C -1.1231 0.4538 0.4882
F -0.4269 -0.8679 -4.0579

## CS[C@H]1CC[C@@H](Oc2ccccc2)CC1, C13H18OS

Rotational constants (GHz): 1.492, 0.223, 0.218

33
CS[C@H]1CC[C@@H](Oc2ccccc2)CC1 C13H18OS
C -0.0689 2.0206 0.1512
C 1.9796 1.2874 -4.1981
H 1.3450 3.4967 -0.5535
C 1.8514 1.6019 -1.4556
C 1.7602 0.1127 -1.1227
H 0.5667 0.3764 1.3578
S 0.9276 2.0560 -2.9564
O -1.4362 0.2425 0.8750
H 2.0231 2.3087 0.5499
H -0.7921 2.2004 -0.6469
H 3.0036 1.6455 -4.1063
C 0.3564 -0.2945 -0.6850
H 2.4699 -0.0928 -0.3138
H -0.3854 2.6020 1.0169
H 1.5887 1.5827 -5.1687
C 1.3316 2.4399 -0.2877
H -3.7687 -0.4466 1.4732
C -1.1029 -2.8989 2.7802
C -2.4394 -3.1495 3.0504
C -3.4039 -2.2617 2.5763
H -2.7293 -4.0211 3.6184
H 2.0776 -0.4902 -1.9737
H 0.3310 -1.3554 -0.4375
H -4.4508 -2.4394 2.7782
H -0.3494 -0.1300 -1.5013
H 0.3340 -1.6138 1.8513
C -3.0335 -1.1454 1.8456
H -0.3419 -3.5780 3.1389
C -0.7142 -1.7782 2.0461
H 2.8918 1.8702 -1.6505
H 1.9588 0.2023 -4.1297
C -0.0953 0.5450 0.5000
C -1.6853 -0.8955 1.5780

## CS[C@H]1CC[C@H](Oc2ccccc2)CC1, C13H18OS

Rotational constants (GHz): 1.928, 0.199, 0.188

33
CS[C@H]1CC[C@H](Oc2ccccc2)CC1 C13H18OS
H 1.6536 -2.1630 0.2647
H 3.1936 -1.3245 0.1857
C -2.6833 0.1879 -1.1337
C 0.3972 -0.4255 2.0125
H 2.4247 0.2693 1.9224
C -2.0661 1.9918 -2.6116
C -4.0154 0.3600 -1.5091
H -0.4405 -0.9587 -0.5723
H 4.5061 -2.2142 1.8156
C 4.2362 -1.7645 2.7679
H 1.7099 -0.6033 -1.6833
H -1.2897 2.6161 -3.0302
H -0.1301 -1.3835 1.9611
C 2.1276 -1.1826 0.3631
C -0.1682 0.5311 0.9661
H 2.0617 0.7487 -0.6139
C -4.3803 1.3346 -2.4250
H -2.4337 -0.5764 -0.4144
H -5.4153 1.4608 -2.7070
O -0.3697 0.9202 -1.4271
C -1.7033 1.0065 -1.6908
H 4.5963 -0.7381 2.8104
C 1.8849 -0.6725 1.7796
H -3.6593 2.9167 -3.6895
H 0.3236 1.5043 1.0423
H -4.7684 -0.2807 -1.0716
C 1.5570 -0.2188 -0.6749
C -3.3932 2.1512 -2.9743
H 0.2388 -0.0283 3.0152
S 2.4596 -1.8226 3.0555
H 4.7025 -2.3338 3.5683
C 0.0760 -0.0020 -0.4369
H -1.2326 0.6939 1.1353